# Calculated proton affinities (gas phase, 298.15 K, ±0.4 kcal/mol)

## CC(C)(N)CCO

| ion formed | atom | proton affinity (kcal/mol) |
| --- | --- | --- |
| CC(C)([NH3+])CCO | N | 231.0 |

## CC(C)(N)CF

| ion formed | atom | proton affinity (kcal/mol) |
| --- | --- | --- |
| CC(C)([NH3+])CF | N | 219.2 |

## CC(C)(N)CS

| ion formed | atom | proton affinity (kcal/mol) |
| --- | --- | --- |
| CC(C)([NH3+])CS | N | 222.8 |

## CC(C)(N)CS(C)(=O)=O

| ion formed | atom | proton affinity (kcal/mol) |
| --- | --- | --- |
| CC(C)([NH3+])CS(C)(=O)=O | N | 225.2 |

## CC(C)(N)C[N+](=O)[O-]

| ion formed | atom | proton affinity (kcal/mol) |
| --- | --- | --- |
| CC(C)([NH3+])C[N+](=O)[O-] | N | 217.2 |

## CC(C)(O)CBr

| ion formed | atom | proton affinity (kcal/mol) |
| --- | --- | --- |
| CC(C)([OH2+])CBr | O | 191.2 |

## CC(C)(O)CC#N

| ion formed | atom | proton affinity (kcal/mol) |
| --- | --- | --- |
| CC(C)(O)CC#[NH+] | N | 193.5 |
| CC(C)([OH2+])CC#N | O | 184.9 |

## CC(C)(O)CC=O

| ion formed | atom | proton affinity (kcal/mol) |
| --- | --- | --- |
| CC(C)([OH2+])CC=O | O | 202.8 |
| CC(C)(O)CC=[OH+] | O | 202.7 |

## CC(C)(O)CCl

| ion formed | atom | proton affinity (kcal/mol) |
| --- | --- | --- |
| CC(C)([OH2+])CCl | O | 190.6 |

## CC(C)(O)CN

| ion formed | atom | proton affinity (kcal/mol) |
| --- | --- | --- |
| CC(C)(O)C[NH3+] | N | 222.8 |

## CC(C)(S)CC(=O)O

| ion formed | atom | proton affinity (kcal/mol) |
| --- | --- | --- |
| CC(C)(S)CC(O)=[OH+] | O | 201.4 |
| CC(C)([SH2+])CC(=O)O | S | 199.2 |